**Bonds broken and formed, computed (gas phase, 298.15 K, bond dissociation enthalpies in kJ/mol, ±1.9 kJ/mol)**

CSC1COO1 + F → CF + SC1COO1: ΔH 55.6 kJ/mol
  broken: C-S in CSC1COO1 315.2, F-H in F 570.3
  formed: C-F in CF 461.5, S-H in SC1COO1 368.4

CCC(N)CC + OO → O + CCC(N)(O)CC: ΔH -301.6 kJ/mol
  broken: H-C in CCC(N)CC 382.8, O-O in OO 209.5
  formed: H-O in O 496.4, C-O in CCC(N)(O)CC 397.5

CC(=O)NCCBr + OO → CC(=O)NO + OCCBr: ΔH -78.3 kJ/mol
  broken: N-C in CC(=O)NCCBr 395.6, O-O in OO 209.5
  formed: N-O in CC(=O)NO 294.1, C-O in OCCBr 389.3